## Conformers of C1CCc2nnc(CN[C@@H]3C[C@H]4SCC[C@@H]4CN3)nc2CC1, computed (isolated molecules, atoms numbered as in the SMILES, hydrogens last, ±0.1 kcal/mol)

conformer: shape, ΔE (kcal/mol)
1: N6-C7-C8-N9 50°; C7-C8-N9-C10 85°; C8-N9-C10-C11 -53°; N9 on C10 axial; S13 on C12 equatorial; C15 on C16 equatorial, 0.00
2: N6-C7-C8-N9 73°; C7-C8-N9-C10 50°; C8-N9-C10-C11 178°; N9 on C10 axial; S13 on C12 equatorial; C15 on C16 equatorial, 0.34
3: N6-C7-C8-N9 -25°; C7-C8-N9-C10 163°; C8-N9-C10-C11 -74°; N9 on C10 axial; S13 on C12 equatorial; C15 on C16 equatorial, 2.56
4: N6-C7-C8-N9 142°; C7-C8-N9-C10 167°; C8-N9-C10-C11 -73°; N9 on C10 axial; S13 on C12 equatorial; C15 on C16 equatorial, 2.70
5: N6-C7-C8-N9 134°; C7-C8-N9-C10 169°; C8-N9-C10-C11 -76°; N9 on C10 axial; S13 on C12 equatorial; C15 on C16 equatorial, 2.71